A distorted molecule: calculated positions (Å) and forces (kJ/mol/Å, ±0.9); atoms in the order of the SMILES, hydrogens last

## FC(F)(F)O/C=C/c1cccc(C2CC2)c1

Energy above the relaxed shape: 47.0 kJ/mol

| atom | x (Å) | y (Å) | z (Å) | Fx (kJ/mol/Å) | Fy (kJ/mol/Å) | Fz (kJ/mol/Å) |
| --- | --- | --- | --- | --- | --- | --- |
| F1 | -1.986 | -5.037 | -3.641 | -22.3 | 35.2 | -7.2 |
| C2 | -1.885 | -4.459 | -2.461 | 71.6 | -171.6 | 85.7 |
| F3 | -1.386 | -5.403 | -1.611 | -27.9 | 15.2 | -14.9 |
| F4 | -3.072 | -4.146 | -1.990 | -57.7 | 24.7 | -10.7 |
| O5 | -1.049 | -3.444 | -2.533 | 38.2 | 74.6 | -84.8 |
| C6 | -0.818 | -2.712 | -1.390 | -51.2 | -30.7 | 55.3 |
| C7 | -0.286 | -1.509 | -1.503 | 57.1 | 82.9 | 248.8 |
| C8 | 0.077 | -0.666 | -0.284 | -46.7 | -77.7 | -74.6 |
| C9 | 0.209 | -1.220 | 0.985 | 21.2 | 173.4 | 3.6 |
| C10 | 0.492 | -0.338 | 2.069 | -48.1 | -367.4 | 59.1 |
| C11 | 0.631 | 0.972 | 1.909 | 38.4 | 231.8 | -236.9 |
| C12 | 0.571 | 1.556 | 0.601 | -85.4 | -188.8 | 52.3 |
| C13 | 0.708 | 2.965 | 0.363 | 81.5 | 96.2 | -147.0 |
| C14 | 0.298 | 3.971 | 1.361 | -52.1 | 169.6 | -69.6 |
| C15 | 1.744 | 3.755 | 1.111 | 93.1 | 44.1 | 59.4 |
| C16 | 0.248 | 0.722 | -0.459 | 26.3 | -87.2 | 51.9 |
| H17 | -1.125 | -3.181 | -0.447 | 20.3 | 20.1 | -51.1 |
| H18 | -0.040 | -1.091 | -2.434 | 13.2 | 29.7 | -114.4 |
| H19 | 0.105 | -2.266 | 1.124 | 1.5 | -65.0 | 28.7 |
| H20 | 0.584 | -0.808 | 3.063 | -3.2 | 42.3 | -49.7 |
| H21 | 0.871 | 1.638 | 2.682 | 19.6 | 49.3 | 123.8 |
| H22 | 0.637 | 3.250 | -0.694 | -18.5 | -12.5 | 49.1 |
| H23 | -0.130 | 4.905 | 0.984 | 12.6 | -40.4 | 7.0 |
| H24 | -0.181 | 3.637 | 2.237 | -16.9 | -42.7 | 93.0 |
| H25 | 2.346 | 4.530 | 0.618 | -57.6 | -40.7 | 4.9 |
| H26 | 2.300 | 3.256 | 1.893 | -3.0 | -19.8 | -9.2 |
| H27 | 0.154 | 1.077 | -1.457 | -3.9 | 55.1 | -52.3 |

Bond to hydrogen, length, relaxed length, force on H away from its neighbour:
C6–H17 1.097 1.079 -58.2
C7–H18 1.050 1.082 116.4
C9–H19 1.060 1.080 67.7
C10–H20 1.103 1.082 -63.1
C11–H21 1.048 1.082 127.1
C13–H22 1.097 1.081 -49.4
C14–H23 1.094 1.078 -41.8
C14–H24 1.053 1.080 98.6
C15–H25 1.098 1.080 -62.5
C15–H26 1.082 1.079 0.9
C16–H27 1.063 1.083 67.8